Computed geometry and vibrations (isolated molecules, Å, at the energy minimum)

C#CC/C=C/C(=O)CCl, C7H7ClO

Frequencies (harmonic, cm-1): 34, 51, 86, 114, 175, 204, 233, 321, 336, 403, 545, 617, 650, 654, 663, 764, 821, 876, 930, 948, 963, 1017, 1049, 1132, 1217, 1241, 1277, 1314, 1337, 1376, 1463, 1470, 1690, 1755, 2183, 3035, 3066, 3086, 3170, 3176, 3195, 3464
Zero-point energy: 74.5 kcal/mol
Entropy at 298.15 K (vibrations below 60 cm^-1 counted as 60): 419.4 J/(mol K)
Rotational constants (GHz): 1.932, 0.748, 0.564

16
C7H7ClO
Cl -1.023 -1.624 -2.667
C -2.228 0.101 2.339
H -0.502 2.602 1.340
H 0.536 1.711 2.417
H 0.751 -2.608 -1.489
O 2.122 0.086 -1.772
H -0.575 -0.654 -0.001
H -3.056 -0.489 2.644
C 0.596 1.052 0.401
C 1.113 -0.489 -1.420
H 1.296 -1.885 -3.028
C 0.678 -1.746 -2.149
H 1.458 1.625 0.078
C 0.284 -0.056 -0.273
C -1.292 0.780 2.001
C -0.156 1.593 1.580

C#CC/C=C\C(=O)CCl, C7H7ClO

Frequencies (harmonic, cm-1): 14, 49, 84, 110, 172, 198, 314, 320, 370, 428, 505, 595, 646, 661, 675, 738, 800, 853, 925, 943, 991, 1016, 1047, 1136, 1230, 1232, 1253, 1283, 1317, 1436, 1450, 1469, 1663, 1740, 2181, 3056, 3086, 3086, 3172, 3175, 3199, 3464
Zero-point energy: 74.5 kcal/mol
Entropy at 298.15 K (vibrations below 60 cm^-1 counted as 60): 416.9 J/(mol K)
Rotational constants (GHz): 4.158, 0.517, 0.478

16
C7H7ClO
C 2.708 0.907 -0.679
H -3.189 -0.188 1.920
H 0.847 1.740 -0.168
Cl -2.774 -2.399 1.206
C -1.432 -0.071 0.715
C -2.814 -0.629 1.004
C 3.803 0.991 -1.176
C 0.561 -0.295 -0.747
C 1.375 0.788 -0.093
C -0.672 -0.683 -0.388
H 1.452 0.597 0.978
H 1.028 -0.802 -1.582
H 4.770 1.075 -1.606
H -1.149 -1.489 -0.928
H -3.486 -0.414 0.176
O -1.028 0.872 1.368